## Reaction energies, calculated (gas phase, 298.15 K, machine-learned potential, ±3 kJ/mol)

| reaction | type | ΔH (kJ/mol) | Gibbs energy of reaction (kJ/mol) |
| --- | --- | --- | --- |
| COC(=O)CCF + chlorine (ClCl) → COC(=O)CC(F)Cl + hydrogen chloride (Cl) | chlorination of a saturated carbon | -128 | -125 |
| COC(=O)CCF + chlorine (ClCl) → COC(=O)C(Cl)CF + hydrogen chloride (Cl) | chlorination of a saturated carbon | -105 | -102 |
| C=CC(=O)CCCO + hydroxylamine (NO) → C=CC(CCCO)=NO + water (O) | oxime formation | -57 | -49 |
| C=CC(=O)CCCO + chlorine (ClCl) → C=CC(=O)CC(Cl)CO + hydrogen chloride (Cl) | chlorination of a saturated carbon | -132 | -131 |
| C#Cn1ccc(OC)n1 + nitric acid (O[N+](=O)[O-]) → C#Cn1cc([N+](=O)[O-])c(OC)n1 + water (O) | nitration of the aromatic ring with nitric acid | -100 | -95 |
| C#Cn1ccc(OC)n1 + nitric acid (O[N+](=O)[O-]) → C#Cn1nc(OC)cc1[N+](=O)[O-] + water (O) | nitration of the aromatic ring with nitric acid | -87 | -81 |
| CC(=O)OCOC(=O)NCC(=O)O + methanol (CO) → COC(=O)CNC(=O)OCOC(C)=O + water (O) | esterification with methanol | -22 | -23 |
| CC(=O)OCOC(=O)NCC(=O)O + methane (C) → acetic acid (CC(=O)O) + CNC(=O)OCOC(C)=O | exchange of groups with methane | 11 | -10 |
| C#Cc1nc(N)c[nH]1 + methane (C) → acetylene (C#C) + Cc1nc(N)c[nH]1 | exchange of groups with methane | 22 | 19 |
| C#Cc1nc(N)c[nH]1 + nitric acid (O[N+](=O)[O-]) → C#Cc1nc(N)c([N+](=O)[O-])[nH]1 + water (O) | nitration of the aromatic ring with nitric acid | -143 | -136 |
| CO[SiH2]c1ccc(N)cc1 + chlorine (ClCl) → Nc1ccc([SiH2]OCCl)cc1 + hydrogen chloride (Cl) | chlorination of a saturated carbon | -136 | -130 |
| CO[SiH2]c1ccc(N)cc1 + nitric acid (O[N+](=O)[O-]) → CO[SiH2]c1ccc(N)c([N+](=O)[O-])c1 + water (O) | nitration of the aromatic ring with nitric acid | -135 | -129 |
| CC(=O)C=CCC#N + methane (C) → CC=CCC#N + acetaldehyde (CC=O) | exchange of groups with methane | 39 | 31 |
| CC(=O)C=CCC#N + chlorine (ClCl) → CC(=O)C=CC(Cl)C#N + hydrogen chloride (Cl) | chlorination of a saturated carbon | -92 | -90 |
| O=C(CO)ON=CF + methane (C) → CC(=O)ON=CF + methanol (CO) | exchange of groups with methane | 18 | 8 |
| O=C(CO)ON=CF + hydrogen ([H][H]) → O=C(CO)ONCF | hydrogenation of the C=N bond | -91 | -54 |
| CCC=Cc1cccc(CN)c1 + nitric acid (O[N+](=O)[O-]) → CCC=Cc1ccc([N+](=O)[O-])c(CN)c1 + water (O) | nitration of the aromatic ring with nitric acid | -124 | -115 |
| CCC=Cc1cccc(CN)c1 + 1,3-butadiene (C=CC=C) → CCC1CC=CCC1c1cccc(CN)c1 | Diels-Alder reaction with 1,3-butadiene | -154 | -89 |
| CC(C)(C)CC(=O)OCBr + ammonia (N) → CC(C)(C)CC(=O)OCN + hydrogen bromide (Br) | exchange of bromine for amino | -7 | -6 |
| CC(C)(C)CC(=O)OCBr + chlorine (ClCl) → CC(C)(C)CC(=O)OC(Cl)Br + hydrogen chloride (Cl) | chlorination of a saturated carbon | -103 | -101 |